Reaction energies (computed, isolated molecules, 298.15 K, machine-learned potential, ±0.8 kcal/mol)

reaction: reaction enthalpy (kcal/mol) | Gibbs energy of reaction (kcal/mol)
C#CCOc1cccc(CN)c1 + nitric acid (O[N+](=O)[O-]) -> C#CCOc1cc(CN)cc([N+](=O)[O-])c1 + water (O): -30.9 | -29.3
C#CCOc1cccc(CN)c1 + nitric acid (O[N+](=O)[O-]) -> C#CCOc1cc(CN)ccc1[N+](=O)[O-] + water (O): -24.8 | -23.5